Computed positions (Å) and forces (eV/Å, ±0.009), one bond to hydrogen stretched or pressed. Atoms in the order of the SMILES, hydrogens last

molecule	bond	relaxed length (Å)	length (Å)	force on H, away from its neighbour (eV/Å)	energy above the relaxed shape (eV)
C=CCC(CC=C)=NO	C7–H18	1.080	1.189	-2.816	0.170

C=CCC(CC=C)=NO

atom	x (Å)	y (Å)	z (Å)	Fx (eV/Å)	Fy (eV/Å)	Fz (eV/Å)
C1	1.025	2.058	-1.633	0.018	-0.018	0.040
C2	1.413	1.424	-0.527	-0.030	0.000	-0.047
C3	1.112	-0.020	-0.243	0.015	0.003	-0.006
C4	0.206	-0.135	0.951	0.025	0.009	0.041
C5	-1.278	-0.220	0.731	-0.020	-0.018	0.014
C6	-1.668	-1.525	0.100	-0.003	-0.135	0.012
C7	-2.213	-1.641	-1.109	-0.622	-2.322	-1.019
N8	0.602	-0.133	2.167	-0.011	-0.002	-0.043
O9	2.006	-0.025	2.247	0.002	-0.006	0.015
H10	0.476	1.543	-2.410	-0.003	-0.001	-0.007
H11	1.255	3.101	-1.792	-0.001	0.001	0.000
H12	1.962	1.955	0.241	0.008	0.013	0.014
H13	2.036	-0.560	-0.041	-0.001	0.001	0.003
H14	0.622	-0.473	-1.103	-0.006	-0.002	-0.010
H15	-1.770	-0.104	1.696	0.003	0.003	-0.020
H16	-1.584	0.604	0.083	-0.006	0.023	-0.010
H17	-1.468	-2.415	0.685	-0.001	0.015	0.001
H18	-2.496	-2.703	-1.562	0.664	2.519	1.070
H19	-2.420	-0.768	-1.717	-0.027	-0.088	-0.039
H20	2.153	-0.065	3.194	-0.005	0.005	-0.008